## Calculated bond strengths (gas phase, 298.15 K, some bonds left out, from a machine-learned potential, ±0.5 kcal/mol)

### ON=Cc1ccnnn1

bond: radicals formed | bond dissociation enthalpy (kcal/mol)
N-O: hydroxyl radical, [OH] + [N]=Cc1ccnnn1 | 64.4
O-H: [O]N=Cc1ccnnn1 + hydrogen atom, [H] | 83.4
C-C: [CH]=NO + [c]1ccnnn1 | 107.7
C-H: ON=Cc1c[c]nnn1 + hydrogen atom, [H] | 108.2
C-H: ON=Cc1[c]cnnn1 + hydrogen atom, [H] | 112.6

### OCSc1nnns1

C-S: [CH2]O + [S]c1nnns1 | 75.1
C-O: hydroxyl radical, [OH] + [CH2]Sc1nnns1 | 92.1
C-H: O[CH]Sc1nnns1 + hydrogen atom, [H] | 93.3
C-S: OC[S] + [c]1nnns1 | 94.3
O-H: [O]CSc1nnns1 + hydrogen atom, [H] | 110.0

### Cc1nc(C(N)=O)cs1

C-H: [CH2]c1nc(C(N)=O)cs1 + hydrogen atom, [H] | 89.4
C-N: Cc1nc([C]=O)cs1 + amino radical, [NH2] | 103.5
C-C: methyl radical, [CH3] + NC(=O)c1cs[c]n1 | 105.4
C-C: Cc1n[c]cs1 + N[C]=O | 106.3
N-H: Cc1nc(C([NH])=O)cs1 + hydrogen atom, [H] | 115.9
C-H: Cc1nc(C(N)=O)[c]s1 + hydrogen atom, [H] | 120.4

### N=C(CCl)CC1CC1

C-Cl: [CH2]C(=N)CC1CC1 + chlorine atom, [Cl] | 75.0
C-H: N=C([CH]C1CC1)CCl + hydrogen atom, [H] | 88.3
C-C: N=[C]CCl + [CH2]C1CC1 | 88.8
C-H: N=C([CH]Cl)CC1CC1 + hydrogen atom, [H] | 89.0
C-C: [CH2]C(=N)CCl + [CH]1CC1 | 90.2
C-C: N=[C]CC1CC1 + [CH2]Cl | 90.5
N-H: [N]=C(CCl)CC1CC1 + hydrogen atom, [H] | 91.3
C-H: N=C(CCl)C[C]1CC1 + hydrogen atom, [H] | 106.1
C-H: N=C(CCl)CC1[CH]C1 + hydrogen atom, [H] | 109.1

### ONc1nccnn1

N-O: hydroxyl radical, [OH] + [NH]c1nccnn1 | 59.2
O-H: [O]Nc1nccnn1 + hydrogen atom, [H] | 77.1
N-H: O[N]c1nccnn1 + hydrogen atom, [H] | 80.8
C-N: [NH]O + [c]1nccnn1 | 88.7
C-H: ONc1n[c]cnn1 + hydrogen atom, [H] | 106.0
C-H: ONc1nc[c]nn1 + hydrogen atom, [H] | 110.8

### COC1CCCNC1

C-O: methyl radical, [CH3] + [O]C1CCCNC1 | 81.7
C-O: methoxy radical, C[O] + [CH]1CCCNC1 | 87.3
C-H: COC1[CH]NCCC1 + hydrogen atom, [H] | 91.5
C-H: COC1CC[CH]NC1 + hydrogen atom, [H] | 92.3
C-H: [CH2]OC1CCCNC1 + hydrogen atom, [H] | 95.1
N-H: COC1CCC[N]C1 + hydrogen atom, [H] | 95.4
C-H: CO[C]1CCCNC1 + hydrogen atom, [H] | 96.0
C-H: COC1[CH]CCNC1 + hydrogen atom, [H] | 98.7
C-H: COC1C[CH]CNC1 + hydrogen atom, [H] | 99.9

### C=CCC=[N+]=[N-]

C-C: allyl radical, [CH2]C=C + [CH]=[N+]=[N-] | 71.1
C-H: C=C[CH]C=[N+]=[N-] + hydrogen atom, [H] | 73.5
C-C: vinyl radical, [CH]=C + [CH2]C=[N+]=[N-] | 81.9
C-H: C=CC[C]=[N+]=[N-] + hydrogen atom, [H] | 96.0
C-H: C=[C]CC=[N+]=[N-] + hydrogen atom, [H] | 108.0
C-H: [CH]=CCC=[N+]=[N-] + hydrogen atom, [H] | 111.4

### CC(=O)N1CCCNC1

C-C: methyl radical, [CH3] + O=[C]N1CCCNC1 | 85.7
C-H: CC(=O)N1[CH]NCCC1 + hydrogen atom, [H] | 90.0
C-N: acetyl radical, C[C]=O + C1C[N]CNC1 | 91.7
C-H: CC(=O)N1CC[CH]NC1 + hydrogen atom, [H] | 93.5
C-H: CC(=O)N1[CH]CCNC1 + hydrogen atom, [H] | 94.8
N-H: CC(=O)N1CCC[N]C1 + hydrogen atom, [H] | 97.2
C-H: [CH2]C(=O)N1CCCNC1 + hydrogen atom, [H] | 98.8
C-H: CC(=O)N1C[CH]CNC1 + hydrogen atom, [H] | 100.9